Bond dissociation enthalpies of C=COCC(=C)CCO, calculated (isolated molecules, 298.15 K, ±2 kJ/mol)

bond,radicals formed,bond dissociation enthalpy (kJ/mol)
C-O,vinyl radical ([CH]=C) + C=C(C[O])CCO,424.2
C-O,C=C[O] + [CH2]C(=C)CCO,218.4
C-C,[CH2]OC=C + C=[C]CCO,406.8
C-C,C=[C]COC=C + [CH2]CO,426.4
C-C,[CH2]C(=C)COC=C + [CH2]O,314.2
C-O,[CH2]CC(=C)COC=C + hydroxyl radical ([OH]),400.0
C-H,[CH]=COCC(=C)CCO + hydrogen atom ([H]),478.1
C-H,C=[C]OCC(=C)CCO + hydrogen atom ([H]),462.7
C-H,C=CO[CH]C(=C)CCO + hydrogen atom ([H]),353.5
C-H,[CH]=C(CCO)COC=C + hydrogen atom ([H]),469.4
C-H,C=COCC(=C)[CH]CO + hydrogen atom ([H]),366.0
C-H,C=COCC(=C)C[CH]O + hydrogen atom ([H]),398.3
O-H,C=COCC(=C)CC[O] + hydrogen atom ([H]),445.1